Reaction enthalpies from bond strengths (computed, isolated molecules, 298.15 K, bond dissociation enthalpies in kJ/mol, machine-learned potential, ±1.9 kJ/mol)

C#CCC(=C=O)Cc1ccncc1 + O -> C#CCO + O=C=CCc1ccncc1; broken C-C in C#CCC(=C=O)Cc1ccncc1 331, O-H in O 496; formed C-O in C#CCO 337, C-H in O=C=CCc1ccncc1 426; ΔH 827 - 763 = 64 kJ/mol

C#CCCC=C=O + Br -> C#CCBr + CC=C=O; broken C-C in C#CCCC=C=O 282, Br-H in Br 365; formed C-Br in C#CCBr 237, C-H in CC=C=O 377; ΔH 647 - 614 = 33 kJ/mol

C=CCC(=C=O)COC + C -> CCOC + C=CCC=C=O; broken C-C in C=CCC(=C=O)COC 369, C-H in C 438; formed C-C in CCOC 365, C-H in C=CCC=C=O 424; ΔH 807 - 789 = 18 kJ/mol

C=CCCC=C=O + S -> O=C=CCCS + C=C; broken C-C in C=CCCC=C=O 422, S-H in S 380; formed C-S in O=C=CCCS 316, C-H in C=C 462; ΔH 802 - 778 = 24 kJ/mol

CC#CC(C)=C=O + C -> CC + C#CC(C)=C=O; broken C-C in CC#CC(C)=C=O 477, C-H in C 438; formed C-C in CC 377, C-H in C#CC(C)=C=O 509; ΔH 915 - 886 = 29 kJ/mol